Computed geometry (isolated molecules, Å, at the energy minimum):

CN(C)/C=C/[C@@H]1COCN1, C7H14N2O

Rotational constants (GHz): 3.900, 0.516, 0.515

24
CN(C)/C=C/[C@@H]1COCN1
C -1.694 -1.971 -2.333
N -1.723 -0.900 -1.357
C -2.668 -1.098 -0.284
C -0.493 -0.376 -1.013
C -0.119 0.111 0.181
C 1.213 0.737 0.397
C 1.977 0.167 1.613
O 2.636 1.276 2.216
C 2.389 2.410 1.379
N 1.151 2.181 0.684
H -1.023 -1.703 -3.145
H -1.356 -2.921 -1.901
H -2.692 -2.114 -2.744
H -3.612 -1.441 -0.702
H -2.842 -0.156 0.233
H -2.317 -1.836 0.450
H 0.211 -0.344 -1.838
H -0.787 0.075 1.035
H 1.824 0.617 -0.501
H 1.289 -0.269 2.340
H 2.704 -0.590 1.316
H 2.354 3.300 2.002
H 3.197 2.499 0.647
H 0.380 2.344 1.324

CN(C)/C=C\[C@@H]1COCN1, C7H14N2O

Rotational constants (GHz): 3.445, 0.653, 0.593

24
CN(C)/C=C\[C@@H]1COCN1
C 3.107 -1.206 -0.898
N 1.763 -1.013 -0.397
C 0.724 -1.328 -1.353
C 1.593 -0.021 0.538
C 0.520 0.721 0.881
C -0.853 0.753 0.292
C -1.646 2.013 0.684
O -2.999 1.592 0.834
C -3.042 0.194 0.532
N -1.726 -0.346 0.751
H 3.352 -0.512 -1.710
H 3.824 -1.061 -0.092
H 3.212 -2.222 -1.274
H -0.235 -1.407 -0.848
H 0.657 -0.584 -2.156
H 0.957 -2.291 -1.807
H 2.492 0.139 1.122
H 0.674 1.361 1.741
H -0.822 0.692 -0.796
H -1.582 2.793 -0.076
H -1.296 2.415 1.637
H -3.312 0.065 -0.519
H -3.788 -0.277 1.166
H -1.572 -0.472 1.746